Reaction thermochemistry, computed (isolated molecules, 298.15 K, from a machine-learned potential, ±0.9 kcal/mol)

reaction,ΔH (kcal/mol),ΔG (kcal/mol),log10 K
CC(C)(C)c1cccc(NC(=O)CN)c1 + C = CC + CC(C)c1cccc(NC(=O)CN)c1,3.8,2.0,-1.5
CC(C)(C)c1cccc(NC(=O)CN)c1 + ClCl = CC(C)(C)c1ccc(Cl)c(NC(=O)CN)c1 + Cl,-30.2,-29.6,21.7
CC(C)(C)c1cccc(NC(=O)CS(C)(=O)=O)c1 + ClCl = CC(C)(CCl)c1cccc(NC(=O)CS(C)(=O)=O)c1 + Cl,-28.5,-27.8,20.4
CC(C)(C)c1cccc(NC(=O)CS(C)(=O)=O)c1 + O[N+](=O)[O-] = CC(C)(C)c1cc(NC(=O)CS(C)(=O)=O)cc([N+](=O)[O-])c1 + O,-30.5,-28.9,21.2